Calculated enthalpies of isomers (gas phase, 298.15 K):

C10H10O3S (±3 kJ/mol):

isomer,relative enthalpy (kJ/mol)
CS(=O)(=O)[C@H]1C=C1Oc1ccccc1,325
CS(=O)(=O)C#CCOc1ccccc1,302
CS(=O)(=O)CC#COc1ccccc1,285
O=S1(=O)CCC=C1Oc1ccccc1,156
C=C(CO/C=C/C(=O)O)c1cccs1,109
CC(=O)OC(=S)COc1ccccc1,81
O=C(O)CC(=S)COc1ccccc1,53
O=C(O)CCC(=S)Oc1ccccc1,0

C15H26BrNO (±3 kJ/mol):

isomer,relative enthalpy (kJ/mol)
CC[C@]12CCCCC[C@H]1[C@H](C)C[C@@H](Br)[C@@H]2/C=N/O,114
CC(C)(C)[C@H]1CCN[C@@H]2C[C@H]3OCC[C@H]3[C@@H]2[C@H]1Br,0

C5H10ClN (±0.7 kJ/mol):

isomer,relative enthalpy (kJ/mol)
CCC/N=C\CCl,19
CCC/N=C/CCl,0